Geometry of O[C@@H](N1CSc2nncnc21)[C@]12CCC[C@H]1OCC2, C12H16N4O2S, calculated (isolated molecules, Å, at the energy minimum)

Rotational constants (GHz): 0.750, 0.238, 0.204

35
O[C@@H](N1CSc2nncnc21)[C@]12CCC[C@H]1OCC2
H -2.7465 -1.1336 -1.3913
C 1.0845 1.8918 3.1166
C -0.9522 -0.2951 -2.2413
C -0.2147 -1.8632 -0.4992
H 2.9079 -1.9613 -1.2344
H -0.3934 1.6529 -0.4700
H -2.4435 -1.6892 -3.0404
O -1.7987 0.4257 0.3959
H -0.6457 -1.9254 0.4980
N 0.5335 4.0535 3.5483
H -0.3461 -0.4680 -3.1339
C -0.4617 0.6756 0.0118
H 1.3889 -1.0651 1.4134
C 0.8065 -0.3523 1.9901
H -1.4109 0.6882 -2.3413
C -0.0423 -0.3904 -0.9950
H 1.6397 0.2528 -2.2481
N 0.4044 0.7905 1.1752
C 1.8578 -1.7709 -1.4382
C -1.9697 -1.4252 -2.0964
H -0.6970 4.9464 2.2090
H -0.0628 -0.8504 2.4242
H -2.1378 1.2399 0.7816
C 1.4562 -0.3054 -1.3314
C -1.1265 -2.5553 -1.5174
C 0.3370 1.9338 1.9060
N 1.1936 2.9111 3.9141
H 1.6133 -2.1753 -2.4260
O 1.0933 -2.4235 -0.4315
H 2.0113 0.1731 -0.5250
C -0.1738 4.0308 2.4444
H -0.5030 -2.9954 -2.2985
H -1.7073 -3.3571 -1.0664
S 1.8427 0.3311 3.3316
N -0.3372 3.0050 1.5654